## Bond dissociation enthalpies, computed (gas phase, 298.15 K, from a machine-learned potential, ±2 kJ/mol)

### O=CC(O)C(=O)OCO

bond: radicals formed; bond dissociation enthalpy (kJ/mol)
O-H: [O]C(C=O)C(=O)OCO + hydrogen atom, [H]; 459
O-H: [O]COC(=O)C(O)C=O + hydrogen atom, [H]; 450
C-O: [CH2]OC(=O)C(O)C=O + hydroxyl radical, [OH]; 422
C-H: O=CC(O)C(=O)O[CH]O + hydrogen atom, [H]; 412
C-O: O=[C]C(O)C=O + [O]CO; 410
C-O: [O]C(=O)C(O)C=O + [CH2]O; 395
C-H: O=[C]C(O)C(=O)OCO + hydrogen atom, [H]; 379
C-O: O=C[CH]C(=O)OCO + hydroxyl radical, [OH]; 368
C-H: O=C[C](O)C(=O)OCO + hydrogen atom, [H]; 317
C-C: O=C[CH]O + O=[C]OCO; 294
C-C: formyl radical, [CH]=O + O=C([CH]O)OCO; 273

### COC(N)(C#N)CCF

C-F: [CH2]CC(N)(C#N)OC + fluorine atom, [F]; 469
C-C: CO[C](N)CCF + [C]#N; 462
N-H: COC([NH])(C#N)CCF + hydrogen atom, [H]; 430
C-H: COC(N)(C#N)[CH]CF + hydrogen atom, [H]; 429
C-H: COC(N)(C#N)C[CH]F + hydrogen atom, [H]; 420
C-H: [CH2]OC(N)(C#N)CCF + hydrogen atom, [H]; 413
C-C: [CH2]C(N)(C#N)OC + [CH2]F; 394
C-O: methyl radical, [CH3] + N#CC(N)([O])CCF; 360
C-N: CO[C](C#N)CCF + amino radical, [NH2]; 323
C-C: CO[C](N)C#N + [CH2]CF; 322
C-O: methoxy radical, C[O] + N#C[C](N)CCF; 299

### NCCSCC1CC1

C-H: NCCSCC1[CH]C1 + hydrogen atom, [H]; 456
C-H: NCCSC[C]1CC1 + hydrogen atom, [H]; 444
N-H: [NH]CCSCC1CC1 + hydrogen atom, [H]; 420
C-H: NC[CH]SCC1CC1 + hydrogen atom, [H]; 390
C-H: NCCS[CH]C1CC1 + hydrogen atom, [H]; 383
C-C: [CH2]SCCN + [CH]1CC1; 381
C-H: N[CH]CSCC1CC1 + hydrogen atom, [H]; 376
C-N: amino radical, [NH2] + [CH2]CSCC1CC1; 355
C-C: [CH2]N + [CH2]SCC1CC1; 315
C-S: [CH2]CN + [S]CC1CC1; 311
C-S: NCC[S] + [CH2]C1CC1; 295

### C1CNC2CCC2CN1

C-H: [CH]1CC2NCCNCC12 + hydrogen atom, [H]; 416
C-H: [CH]1CC2CNCCNC12 + hydrogen atom, [H]; 416
C-H: C1CNC2CC[C]2CN1 + hydrogen atom, [H]; 411
N-H: C1CNC2CCC2C[N]1 + hydrogen atom, [H]; 395
N-H: C1CNCC2CCC2[N]1 + hydrogen atom, [H]; 389
C-H: [CH]1CNCC2CCC2N1 + hydrogen atom, [H]; 387
C-H: [CH]1NCCNC2CCC12 + hydrogen atom, [H]; 385
C-H: C1CN[C]2CCC2CN1 + hydrogen atom, [H]; 382
C-H: [CH]1CNC2CCC2CN1 + hydrogen atom, [H]; 381

### N#CCS(=O)(=O)NCN

C-C: [C]#N + [CH2]S(=O)(=O)NCN; 501
N-H: N#CCS(=O)(=O)[N]CN + hydrogen atom, [H]; 444
N-H: N#CCS(=O)(=O)NC[NH] + hydrogen atom, [H]; 424
C-H: N#C[CH]S(=O)(=O)NCN + hydrogen atom, [H]; 404
C-H: N#CCS(=O)(=O)N[CH]N + hydrogen atom, [H]; 387
C-N: N#CCS([NH])(=O)=O + [CH2]N; 371
C-N: [CH2]NS(=O)(=O)CC#N + amino radical, [NH2]; 359
N-S: N#CC[S](=O)=O + [NH]CN; 330
C-S: [CH2]C#N + NCN[S](=O)=O; 263

### OCCC1CCCN1

O-H: [O]CCC1CCCN1 + hydrogen atom, [H]; 451
C-H: OC[CH]C1CCCN1 + hydrogen atom, [H]; 422
C-H: OCCC1[CH]CCN1 + hydrogen atom, [H]; 408
C-H: OCCC1C[CH]CN1 + hydrogen atom, [H]; 407
C-O: hydroxyl radical, [OH] + [CH2]CC1CCCN1; 406
C-H: OCCC1CC[CH]N1 + hydrogen atom, [H]; 392
C-H: O[CH]CC1CCCN1 + hydrogen atom, [H]; 388
N-H: OCCC1CCC[N]1 + hydrogen atom, [H]; 384
C-H: OCC[C]1CCCN1 + hydrogen atom, [H]; 379
C-C: [CH2]O + [CH2]C1CCCN1; 375
C-C: [CH2]CO + [CH]1CCCN1; 356